Computed reaction enthalpies from bond strengths (gas phase, 298.15 K, bond dissociation enthalpies in kJ/mol, ±2 kJ/mol)

COC(C)CCCO + N → NO + CCCC(C)OC
Broken: O-C in COC(C)CCCO 400.1, N-H in N 448.6
Formed: O-N in NO 265.9, C-H in CCCC(C)OC 423.9
ΔH = 848.7 - 689.8 = 158.9 kJ/mol

COC(C)CCN(C)C + O → COC(C)CO + CN(C)C
Broken: C-C in COC(C)CCN(C)C 345.6, O-H in O 496.4
Formed: C-O in COC(C)CO 406.1, C-H in CN(C)C 386.8
ΔH = 842.0 - 792.9 = 49.1 kJ/mol